**Reaction energies, computed (gas phase, 298.15 K, machine-learned potential, ±3 kJ/mol)**

| reaction | type | heat of reaction (kJ/mol) | Gibbs energy of reaction (kJ/mol) | log10 K |
| --- | --- | --- | --- | --- |
| OCCc1ocnc1Cl + Cl (hydrogen chloride) -> OCCc1cnco1 + ClCl (chlorine) | reverse of the chlorination of the aromatic ring | 112.2 | 110.0 | -19.3 |
| OCCc1cnc(Cl)o1 + Cl (hydrogen chloride) -> OCCc1cnco1 + ClCl (chlorine) | reverse of the chlorination of the aromatic ring | 108.0 | 105.9 | -18.6 |
| O=Cc1cnco1 + [H][H] (hydrogen) -> OCc1cnco1 | reverse of the loss of hydrogen from the alcohol | -70.1 | -35.5 | 6.2 |
| OCc1ocnc1Cl + Cl (hydrogen chloride) -> OCc1cnco1 + ClCl (chlorine) | reverse of the chlorination of the aromatic ring | 112.0 | 110.1 | -19.3 |
| Clc1cnco1 + Cl (hydrogen chloride) -> c1cocn1 + ClCl (chlorine) | reverse of the chlorination of the aromatic ring | 104.6 | 102.9 | -18.0 |
| Clc1ncco1 + Cl (hydrogen chloride) -> c1cocn1 + ClCl (chlorine) | reverse of the chlorination of the aromatic ring | 107.0 | 105.0 | -18.4 |
| ClC1(c2cnco2)CCC1 + Cl (hydrogen chloride) -> c1ncc(C2CCC2)o1 + ClCl (chlorine) | reverse of the chlorination of a saturated carbon | 125.7 | 122.2 | -21.4 |
| ClC1CC(c2cnco2)C1 + Cl (hydrogen chloride) -> c1ncc(C2CCC2)o1 + ClCl (chlorine) | reverse of the chlorination of a saturated carbon | 132.0 | 129.7 | -22.7 |
| C#Cc1cc([N+](=O)[O-])c(C#C)o1 + O (water) -> C#Cc1ccc(C#C)o1 + O[N+](=O)[O-] (nitric acid) | reverse of the nitration of the aromatic ring with nitric acid | 101.5 | 98.1 | -17.2 |
| C#Cc1ccc(C=C)o1 -> C#Cc1ccc(C#C)o1 + [H][H] (hydrogen) | reverse of the hydrogenation of the C#C bond to C=C | 187.1 | 151.3 | -26.5 |
| C#Cc1cc([N+](=O)[O-])c(C#N)o1 + O (water) -> C#Cc1ccc(C#N)o1 + O[N+](=O)[O-] (nitric acid) | reverse of the nitration of the aromatic ring with nitric acid | 89.3 | 84.3 | -14.8 |
| C#C (acetylene) + Cc1ccc(C#N)o1 -> C#Cc1ccc(C#N)o1 + C (methane) | reverse of the exchange of groups with methane | -14.6 | -13.6 | 2.4 |
| C#Cc1ccc(CCCl)o1 -> C#Cc1ccc(C=C)o1 + Cl (hydrogen chloride) | reverse of the addition of hydrogen chloride to the C=C bond | 48.0 | 5.9 | -1.0 |
| C#Cc1oc(C=C)cc1Cl + Cl (hydrogen chloride) -> C#Cc1ccc(C=C)o1 + ClCl (chlorine) | reverse of the chlorination of the aromatic ring | 109.0 | 107.5 | -18.8 |
| C#Cc1oc(F)cc1[N+](=O)[O-] + O (water) -> C#Cc1ccc(F)o1 + O[N+](=O)[O-] (nitric acid) | reverse of the nitration of the aromatic ring with nitric acid | 100.3 | 95.2 | -16.7 |
| C#Cc1cc([N+](=O)[O-])c(F)o1 + O (water) -> C#Cc1ccc(F)o1 + O[N+](=O)[O-] (nitric acid) | reverse of the nitration of the aromatic ring with nitric acid | 96.8 | 91.9 | -16.1 |